Acidities, computed (isolated molecules, 298.15 K, from a machine-learned potential, ±0.5 kcal/mol)

**NC(=O)CC(O)COP(=O)(O)O**

ion formed	atom	deprotonation enthalpy (kcal/mol)
NC(=O)CC(O)COP(=O)([O-])O	O	320.3

**NCCC(O)CC(=O)O**

ion formed	atom	deprotonation enthalpy (kcal/mol)
NCCC(O)CC(=O)[O-]	O	335.3
NCCC(O)[CH-]C(=O)O	C	360.3

**NCCC(O)CC(F)(F)F**

ion formed	atom	deprotonation enthalpy (kcal/mol)
NCCC([O-])CC(F)(F)F	O	360.8

**NCCC(O)CC1CC1**

ion formed	atom	deprotonation enthalpy (kcal/mol)
NCCC([O-])CC1CC1	O	369.7

**NCCC(O)CF**

ion formed	atom	deprotonation enthalpy (kcal/mol)
NCCC([O-])CF	O	368.2

**NCCC(O)CN**

ion formed	atom	deprotonation enthalpy (kcal/mol)
NCCC([O-])CN	O	365.0